Enthalpies of homolysis (calculated, gas phase, 298.15 K, ±0.6 kcal/mol)

CC(=O)Nc1ccnc(-c2ccccc2)n1:

bond	radicals formed	enthalpy of homolysis (kcal/mol)
C-C	CC(=O)Nc1ccn[c]n1 + [c]1ccccc1	117.6
C-H	CC(=O)Nc1[c]cnc(-c2ccccc2)n1 + [H]	115.6
C-H	CC(=O)Nc1ccnc(-c2[c]cccc2)n1 + [H]	113.4
C-H	CC(=O)Nc1ccnc(-c2cc[c]cc2)n1 + [H]	112.8
C-H	CC(=O)Nc1ccnc(-c2c[c]ccc2)n1 + [H]	112.6
C-N	CC([NH])=O + [c]1ccnc(-c2ccccc2)n1	111.2
N-H	CC(=O)[N]c1ccnc(-c2ccccc2)n1 + [H]	108.7
C-H	CC(=O)Nc1c[c]nc(-c2ccccc2)n1 + [H]	107.2
C-H	[CH2]C(=O)Nc1ccnc(-c2ccccc2)n1 + [H]	98.0
C-N	C[C]=O + [NH]c1ccnc(-c2ccccc2)n1	91.2
C-C	[CH3] + O=[C]Nc1ccnc(-c2ccccc2)n1	89.2

CC(=O)Nc1ccnc(C#N)n1:

bond	radicals formed	enthalpy of homolysis (kcal/mol)
C-C	CC(=O)Nc1ccn[c]n1 + [C]#N	125.2
C-H	CC(=O)Nc1[c]cnc(C#N)n1 + [H]	115.6
C-N	CC([NH])=O + N#Cc1n[c]ccn1	113.4
C-H	CC(=O)Nc1c[c]nc(C#N)n1 + [H]	108.9
N-H	CC(=O)[N]c1ccnc(C#N)n1 + [H]	108.6
C-H	[CH2]C(=O)Nc1ccnc(C#N)n1 + [H]	98.0
C-N	C[C]=O + N#Cc1nccc([NH])n1	92.6
C-C	[CH3] + N#Cc1nccc(N[C]=O)n1	90.4

CC(=O)Nc1ccnc(C(C)(C)C)n1:

bond	radicals formed	enthalpy of homolysis (kcal/mol)
C-H	CC(=O)Nc1[c]cnc(C(C)(C)C)n1 + [H]	115.5
C-N	CC([NH])=O + CC(C)(C)c1n[c]ccn1	110.9
N-H	CC(=O)[N]c1ccnc(C(C)(C)C)n1 + [H]	108.0
C-H	CC(=O)Nc1c[c]nc(C(C)(C)C)n1 + [H]	106.6
C-H	[CH2]C(C)(C)c1nccc(NC(C)=O)n1 + [H]	102.7
C-C	CC(=O)Nc1ccn[c]n1 + C[C](C)C	98.6
C-H	[CH2]C(=O)Nc1ccnc(C(C)(C)C)n1 + [H]	97.9
C-N	C[C]=O + CC(C)(C)c1nccc([NH])n1	90.5
C-C	[CH3] + CC(C)(C)c1nccc(N[C]=O)n1	89.0
C-C	C[C](C)c1nccc(NC(C)=O)n1 + [CH3]	75.8